Proton affinities, calculated (isolated molecules, 298.15 K, from a machine-learned potential, ±0.02 eV)

**C1CC2CCNC2C1**

ion formed	atom	proton affinity (eV)
C1CC2CC[NH2+]C2C1	N	9.972

**C1CC2CCNCC2OCN1**

ion formed	atom	proton affinity (eV)
C1CC2CC[NH2+]CC2OCN1	N	10.127
C1CC2CC[NH2+]COC2CN1	N	9.778

**C1CC2CCOC2C1**

ion formed	atom	proton affinity (eV)
C1CC2CC[OH+]C2C1	O	8.720

**C1CC2CCOC2CN1**

ion formed	atom	proton affinity (eV)
C1CC2CCOC2C[NH2+]1	N	9.993
C1CC2CC[OH+]C2CN1	O	8.666

**C1CC2CCOC2CO1**

ion formed	atom	proton affinity (eV)
C1CC2CC[OH+]C2CO1	O	8.829
C1CC2CC[OH+]CC2O1	O	8.752

**C1CC2CCOC2N1**

ion formed	atom	proton affinity (eV)
C1CC2CCOC2[NH2+]1	N	9.868

**C1CC2CCOCC2N1**

ion formed	atom	proton affinity (eV)
C1CC2CCOCC2[NH2+]1	N	10.008

**C1CC2CCSC2CS1**

ion formed	atom	proton affinity (eV)
C1CC2CC[SH+]C2CS1	S	9.014
C1CC2CC[SH+]CC2S1	S	8.973

**C1CC2CCSC2N1**

ion formed	atom	proton affinity (eV)
C1CC2CCSC2[NH2+]1	N	9.801

**C1CC2CCSC2S1**

ion formed	atom	proton affinity (eV)
C1CC2CC[SH+]C2S1	S	8.887

**C1CC2CCSCC2N1**

ion formed	atom	proton affinity (eV)
C1CC2CCSCC2[NH2+]1	N	10.052
C1CC2CC[SH+]CC2N1	S	8.905